Calculated conformers of O=C(O)Cc1ccnc(C(F)(F)F)n1 (gas phase, atoms numbered as in the SMILES, hydrogens last, from a machine-learned potential, ±0.1 kcal/mol)

conformer: shape, relative energy (kcal/mol)
1: O1-C2-O3-H15 0°; O1-C2-C4-C5 16°; C2-C4-C5-C6 -55°; N8-C9-C10-F11 148°, 0.00
2: O1-C2-O3-H15 0°; O1-C2-C4-C5 -14°; C2-C4-C5-C6 56°; N8-C9-C10-F11 -61°, 0.01
3: O1-C2-O3-H15 175°; O1-C2-C4-C5 -139°; C2-C4-C5-C6 129°; N8-C9-C10-F11 -164°; hydrogen bond O3-H···N14 1.88 Å, 0.50
4: O1-C2-O3-H15 -1°; O1-C2-C4-C5 127°; C2-C4-C5-C6 81°; N8-C9-C10-F11 115°, 1.21
5: O1-C2-O3-H15 178°; O1-C2-C4-C5 -24°; C2-C4-C5-C6 60°; N8-C9-C10-F11 -153°, 5.05